# Bond dissociation enthalpies (computed, gas phase, 298.15 K, machine-learned potential, ±2 kJ/mol)

## FC1C=CC(F)C=C1

bond	radicals formed	bond dissociation enthalpy (kJ/mol)
C-H	FC1[C]=CC(F)C=C1 + hydrogen atom ([H])	468
C-F	fluorine atom ([F]) + FC1C=C[CH]C=C1	368
C-H	F[C]1C=CC(F)C=C1 + hydrogen atom ([H])	312

## N#CC1C=CCC=C1

bond	radicals formed	bond dissociation enthalpy (kJ/mol)
C-H	N#CC1[C]=CCC=C1 + hydrogen atom ([H])	467
C-H	N#CC1C=[C]CC=C1 + hydrogen atom ([H])	461
C-C	[C]#N + [CH]1C=CCC=C1	393
C-H	N#CC1C=C[CH]C=C1 + hydrogen atom ([H])	322
C-H	N#C[C]1C=CCC=C1 + hydrogen atom ([H])	290

## N#CCC1C=CCC=C1

bond	radicals formed	bond dissociation enthalpy (kJ/mol)
C-C	[C]#N + [CH2]C1C=CCC=C1	511
C-H	N#CCC1[C]=CCC=C1 + hydrogen atom ([H])	461
C-H	N#CCC1C=[C]CC=C1 + hydrogen atom ([H])	460
C-H	N#C[CH]C1C=CCC=C1 + hydrogen atom ([H])	392
C-H	N#CCC1C=C[CH]C=C1 + hydrogen atom ([H])	319
C-H	N#CC[C]1C=CCC=C1 + hydrogen atom ([H])	318
C-C	[CH2]C#N + [CH]1C=CCC=C1	247

## O=C(O)C1C=CCC=C1

bond	radicals formed	bond dissociation enthalpy (kJ/mol)
C-H	O=C(O)C1[C]=CCC=C1 + hydrogen atom ([H])	466
C-H	O=C(O)C1C=[C]CC=C1 + hydrogen atom ([H])	461
O-H	[O]C(=O)C1C=CCC=C1 + hydrogen atom ([H])	457
C-O	O=[C]C1C=CCC=C1 + hydroxyl radical ([OH])	453
C-H	O=C(O)C1C=C[CH]C=C1 + hydrogen atom ([H])	319
C-H	O=C(O)[C]1C=CCC=C1 + hydrogen atom ([H])	289
C-C	O=[C]O + [CH]1C=CCC=C1	278